# Calculated geometry and vibrations (isolated molecules, Å, at the energy minimum)

## NS(=O)(=O)[C@H]1CC[C@H](CNO)[C@@H]1C(F)(F)F, C7H13F3N2O3S

29
C7H13F3N2O3S
S 2.0271 0.5825 -1.6524
H -0.1056 1.4471 -1.8664
C -1.0357 1.6833 0.4517
O 0.2951 -2.0634 3.0323
C -0.5471 -0.8603 0.4295
C -1.2517 -1.2724 -0.8602
C -0.0500 0.5739 0.1497
H 0.4735 -1.4608 -2.1346
N -0.5122 -0.8811 2.8771
H -2.2362 -0.8087 -0.9249
F -0.5831 2.8650 0.0101
N 2.4846 2.0511 -1.0777
H 3.2285 1.9610 -0.4016
H 0.3626 -1.4619 0.5062
O 2.2163 0.5576 -3.0678
F -1.2598 1.8229 1.7601
H -1.1134 -0.9046 3.6930
C -1.3435 -1.0957 1.6969
C -0.3225 -0.7393 -1.9501
H -1.3818 -2.3514 -0.9243
H -2.1921 -0.4151 1.7702
F -2.2305 1.4869 -0.1338
H -1.7329 -2.1189 1.6808
H -0.8177 -0.5487 -2.8979
H 2.7083 2.6929 -1.8242
H 1.1865 -1.7113 3.0721
H 0.8273 0.8065 0.7507
O 2.6314 -0.3981 -0.8026
C 0.2747 0.5608 -1.3619

Frequencies (harmonic, cm-1): 27, 54, 57, 79, 83, 126, 159, 169, 192, 196, 212, 244, 287, 303, 321, 348, 378, 398, 429, 482, 501, 513, 545, 557, 578, 591, 622, 651, 709, 814, 829, 853, 894, 910, 911, 946, 960, 1007, 1028, 1063, 1068, 1084, 1093, 1133, 1144, 1155, 1187, 1191, 1216, 1233, 1261, 1268, 1286, 1294, 1306, 1322, 1357, 1364, 1373, 1385, 1405, 1422, 1434, 1483, 1497, 1505, 1515, 1594, 3015, 3046, 3066, 3070, 3097, 3106, 3109, 3115, 3137, 3493, 3541, 3655, 3837
Zero-point energy: 141.4 kcal/mol
Entropy at 298.15 K (vibrations below 60 cm^-1 counted as 60): 537.0 J/(mol K)
Rotational constants (GHz): 0.626, 0.372, 0.315

## NS(=O)(=O)[C@H]1CC[C@@H](CNO)[C@H]1C(F)(F)F, C7H13F3N2O3S

29
C7H13F3N2O3S
C 0.5536 2.4743 0.2365
F 1.2229 -0.4674 1.7343
H -0.1281 3.2865 0.4929
H -1.3977 -0.7534 -1.3165
H -0.6106 -4.0735 1.1007
H 2.0944 2.2268 -1.0477
O 0.6516 3.1019 -2.0132
H 0.8128 4.0146 -2.2590
N -0.0267 -3.3402 0.7273
H -2.6760 -0.7914 0.6657
H 0.8334 -0.0525 -1.4779
F 2.5633 0.4475 0.3179
C -1.2804 0.8858 1.0166
H 0.9463 -3.5922 0.6469
C -0.2911 1.2536 -0.1043
H -0.8227 1.0464 1.9921
O -1.9900 -3.2624 -0.7394
N 1.4369 2.9615 -0.8135
F 2.0942 -1.6318 0.1439
C 0.4094 -0.0773 -0.4745
C -0.8165 -1.0084 -0.4259
C 1.5605 -0.4405 0.4396
C -1.6163 -0.6073 0.8186
H -0.8662 1.5116 -0.9949
O 0.2714 -2.9622 -1.7405
H -1.2919 -1.1979 1.6727
H -2.1661 1.5162 0.9645
H 1.1822 2.2940 1.1092
S -0.6528 -2.7621 -0.6719

Frequencies (harmonic, cm-1): 47, 59, 80, 94, 123, 136, 165, 179, 186, 202, 228, 260, 279, 314, 320, 345, 376, 392, 436, 465, 496, 518, 541, 548, 560, 622, 633, 635, 727, 799, 817, 857, 871, 875, 910, 953, 984, 1002, 1021, 1063, 1076, 1090, 1114, 1131, 1153, 1167, 1180, 1192, 1207, 1237, 1274, 1283, 1290, 1297, 1301, 1327, 1347, 1355, 1368, 1391, 1405, 1408, 1450, 1487, 1502, 1505, 1524, 1588, 3050, 3053, 3063, 3067, 3088, 3100, 3104, 3112, 3143, 3509, 3549, 3666, 3842
Zero-point energy: 141.7 kcal/mol
Entropy at 298.15 K (vibrations below 60 cm^-1 counted as 60): 527.4 J/(mol K)
Rotational constants (GHz): 0.797, 0.339, 0.310

## NS(=O)(=O)[C@H]1CC[C@@H](CNO)[C@@H]1C(F)(F)F, C7H13F3N2O3S

29
C7H13F3N2O3S
C 0.5860 0.4250 0.7268
O 1.0976 -3.7228 -0.1614
F 2.0365 -0.2476 2.4500
N -1.9737 3.0985 -0.9056
H -2.1841 -0.3416 0.9643
C 0.9278 0.4558 2.1948
C 0.4115 -1.0197 0.2032
C -1.7404 0.0634 0.0540
H -1.9327 4.0568 -0.5904
H 0.2662 -1.6876 1.0528
F 1.1326 1.7002 2.6351
H 0.7128 -2.7842 -1.8160
H -2.3619 3.0092 -1.8332
H -1.0834 1.7334 1.3290
H 1.7862 -4.3893 -0.1947
H 2.5123 -1.4971 0.0691
H -2.5479 0.4425 -0.5693
H -1.3608 -1.9692 -0.6536
N 1.5107 -2.8010 -1.1885
H 1.4128 0.9307 0.2237
O -0.2665 1.7001 -2.0446
O 0.4331 3.3348 -0.3028
H -0.6563 -0.6846 -1.6483
H 1.8284 -0.7920 -1.3998
F -0.0544 -0.0673 2.9473
S -0.4998 2.3778 -0.8058
C 1.6347 -1.4863 -0.5772
C -0.8766 -0.9945 -0.6258
C -0.7509 1.1567 0.4671

Frequencies (harmonic, cm-1): 21, 44, 52, 64, 92, 124, 145, 195, 200, 212, 219, 250, 265, 292, 313, 339, 382, 418, 429, 434, 490, 524, 540, 546, 584, 634, 648, 674, 715, 759, 845, 866, 870, 909, 916, 949, 955, 989, 1042, 1056, 1081, 1091, 1098, 1132, 1147, 1154, 1188, 1199, 1222, 1226, 1256, 1284, 1293, 1296, 1314, 1325, 1350, 1362, 1369, 1391, 1399, 1405, 1433, 1481, 1495, 1505, 1510, 1594, 3036, 3058, 3062, 3068, 3081, 3101, 3104, 3114, 3123, 3478, 3539, 3652, 3840
Zero-point energy: 141.3 kcal/mol
Entropy at 298.15 K (vibrations below 60 cm^-1 counted as 60): 537.7 J/(mol K)
Rotational constants (GHz): 0.611, 0.378, 0.284

## CS[C@H]1[C@H](COC2CCCCCCC2)[C@H]2NCCC[C@H]2C[C@H]1O, C19H35NO2S

58
C19H35NO2S
C 3.2012 -2.4232 -0.8553
H -1.9361 0.7495 5.2304
H 2.8866 -1.0161 -4.0872
H -0.8202 -1.2841 4.0824
H -1.7984 -2.1570 -3.8644
O 0.6160 -2.0078 -3.7905
C -3.4708 2.2939 3.6217
H 1.1797 -2.4618 -0.6310
H 0.0153 1.1963 3.9109
C 4.2152 -1.8305 -1.8185
H 4.3357 0.1153 -0.9213
C -0.0747 0.1821 -2.9460
S -1.8343 0.2120 -3.3880
H -1.7943 2.6226 0.8406
H 0.3514 2.0153 1.7128
H 0.5115 -0.3609 -4.9343
H -1.2487 1.2289 -0.8349
H -0.4164 -1.1093 -1.2619
H -1.3669 2.6985 3.7016
H -4.3175 2.6226 3.0138
H -3.8102 0.2860 2.8869
H 4.0657 -2.2758 -2.8035
H 3.4143 -2.0598 0.1607
C -2.1716 2.7627 2.9688
H -4.4768 0.6201 4.4562
O -0.2890 0.3110 0.7632
H 0.4416 1.7095 -0.5694
N 1.8483 -2.0458 -1.2699
H -3.5726 2.7961 4.5871
C 2.2672 -0.2126 -3.6882
H 2.4921 0.6790 -4.2772
C -0.4469 1.2646 1.8099
C 0.1872 -0.2265 -1.4889
H 1.9159 -0.2235 -0.2191
H -2.7855 -0.7625 5.0540
H -2.2553 -1.8451 -2.1739
C 1.6624 -0.5885 -1.2249
C -0.2072 0.4964 3.1039
H -3.4116 -1.5109 -3.4669
H 0.1965 1.2387 -3.0667
C -2.3561 -1.5049 -3.2025
H 5.2236 -2.0911 -1.4957
C 2.6165 0.0812 -2.2153
H 2.5141 1.1582 -2.0514
C 4.0583 -0.3140 -1.8885
C -0.2634 0.8645 -0.5364
H -1.7801 -0.9205 2.6751
H 1.0800 -2.2802 -2.9759
C -1.3112 -0.4666 3.5518
C 0.8063 -0.6101 -3.9155
C -1.7983 1.9661 1.7104
H 4.7372 0.1072 -2.6327
C -3.5945 0.7843 3.8348
H -2.5469 1.1987 1.5067
H -2.2659 3.8223 2.7305
H 0.7095 -0.0712 2.9352
C -2.3964 0.0869 4.4900
H 3.2686 -3.5103 -0.8435

Frequencies (harmonic, cm-1): 13, 20, 28, 39, 50, 71, 106, 121, 136, 139, 166, 173, 187, 208, 216, 227, 233, 249, 272, 277, 310, 320, 331, 342, 367, 368, 392, 415, 444, 464, 477, 499, 508, 530, 589, 605, 613, 649, 689, 714, 728, 744, 764, 778, 814, 831, 846, 865, 866, 871, 892, 903, 909, 916, 937, 949, 965, 966, 979, 983, 994, 1001, 1011, 1034, 1045, 1046, 1072, 1074, 1084, 1094, 1105, 1114, 1125, 1131, 1135, 1144, 1153, 1160, 1164, 1179, 1186, 1202, 1206, 1224, 1239, 1241, 1251, 1264, 1265, 1281, 1287, 1290, 1296, 1303, 1313, 1322, 1329, 1336, 1347, 1358, 1359, 1363, 1366, 1374, 1378, 1380, 1381, 1391, 1394, 1396, 1397, 1400, 1402, 1406, 1411, 1426, 1432, 1470, 1478, 1481, 1489, 1490, 1491, 1492, 1493, 1495, 1498, 1500, 1511, 1518, 1518, 1523, 1524, 2950, 2954, 2956, 2960, 3001, 3013, 3014, 3020, 3026, 3029, 3031, 3041, 3042, 3045, 3047, 3050, 3052, 3052, 3059, 3063, 3066, 3070, 3071, 3075, 3077, 3082, 3088, 3091, 3092, 3097, 3099, 3132, 3174, 3489, 3497
Zero-point energy: 332.7 kcal/mol
Entropy at 298.15 K (vibrations below 60 cm^-1 counted as 60): 663.3 J/(mol K)
Rotational constants (GHz): 0.360, 0.128, 0.108

## C#CCN(CF)C(=O)O, C5H6FNO2

15
C5H6FNO2
H -1.8299 0.3569 0.5038
H 2.2815 -1.6718 1.9247
H 0.8982 -1.7704 -0.9579
C -0.8251 1.6833 -0.7747
H -0.5948 1.3400 1.2892
F -1.0385 -2.0891 -0.5368
O 1.0169 0.1555 2.3221
N 0.1542 -0.2729 0.2491
C -0.8360 0.7904 0.3840
H -0.2908 -0.6568 -1.7142
C -0.0077 -1.1965 -0.8140
O 1.7475 -1.6019 1.1263
C -0.8248 2.4026 -1.7405
H -0.8188 3.0487 -2.5829
C 0.9681 -0.5181 1.3216

Frequencies (harmonic, cm-1): 33, 79, 96, 117, 197, 293, 312, 387, 431, 498, 542, 628, 644, 647, 682, 787, 838, 955, 987, 1012, 1051, 1154, 1214, 1275, 1333, 1348, 1393, 1439, 1490, 1498, 1534, 1805, 2183, 3058, 3105, 3142, 3196, 3462, 3812
Zero-point energy: 69.6 kcal/mol
Entropy at 298.15 K (vibrations below 60 cm^-1 counted as 60): 399.2 J/(mol K)
Rotational constants (GHz): 2.189, 1.241, 0.906